**Conformers, computed (isolated molecules, atoms numbered as in the SMILES, hydrogens last, from a machine-learned potential, ±0.1 kcal/mol)**

c1cc(OCc2conn2)c2cscc2c1:

{"conformer": "1", "shape": "C2-C3-O4-C5 0°; C3-O4-C5-C6 180°; O4-C5-C6-C7 0°", "energy_above_the_lowest_kcal_per_mol": 0.00}
{"conformer": "2", "shape": "C2-C3-O4-C5 1°; C3-O4-C5-C6 -75°; O4-C5-C6-C7 -17°", "energy_above_the_lowest_kcal_per_mol": 0.14}
{"conformer": "3", "shape": "C2-C3-O4-C5 1°; C3-O4-C5-C6 -73°; O4-C5-C6-C7 -33°", "energy_above_the_lowest_kcal_per_mol": 0.20}
{"conformer": "4", "shape": "C2-C3-O4-C5 75°; C3-O4-C5-C6 64°; O4-C5-C6-C7 -92°", "energy_above_the_lowest_kcal_per_mol": 1.77}

CC(C)(C)c1c[nH]c2cc(C(=O)O)ccc12:

{"conformer": "1", "shape": "C1-C2-C5-C6 0°; C9-C10-C11-O12 0°; C10-C11-O13-H29 -180°", "energy_above_the_lowest_kcal_per_mol": 0.00}
{"conformer": "2", "shape": "C1-C2-C5-C6 -180°; C9-C10-C11-O12 0°; C10-C11-O13-H29 -180°", "energy_above_the_lowest_kcal_per_mol": 2.80}
{"conformer": "3", "shape": "C1-C2-C5-C6 -1°; C9-C10-C11-O12 -17°; C10-C11-O13-H29 -7°", "energy_above_the_lowest_kcal_per_mol": 5.49}
{"conformer": "4", "shape": "C1-C2-C5-C6 0°; C9-C10-C11-O12 157°; C10-C11-O13-H29 -9°", "energy_above_the_lowest_kcal_per_mol": 6.43}

CC(=O)N[C@@]1(Oc2ccnnc2NN)NC[C@@H](Br)CC[C@@H]1/C=N/O:

{"conformer": "1", "shape": "C1-C2-N4-C5 165°; C2-N4-C5-O6 -89°; N4-C5-O6-C7 48°; C5-O6-C7-C8 83°; N11-C12-N13-N14 16°; hydrogen bond N4-H···N23 2.22 Å; hydrogen bond N15-H···O3 1.88 Å", "energy_above_the_lowest_kcal_per_mol": 0.00}
{"conformer": "2", "shape": "C1-C2-N4-C5 -170°; C2-N4-C5-O6 -177°; N4-C5-O6-C7 62°; C5-O6-C7-C8 2°; N11-C12-N13-N14 15°; hydrogen bond N15-H···O3 2.08 Å", "energy_above_the_lowest_kcal_per_mol": 3.02}
{"conformer": "3", "shape": "C1-C2-N4-C5 175°; C2-N4-C5-O6 -174°; N4-C5-O6-C7 59°; C5-O6-C7-C8 16°; N11-C12-N13-N14 14°; hydrogen bond N15-H···O3 2.16 Å", "energy_above_the_lowest_kcal_per_mol": 3.71}
{"conformer": "4", "shape": "C1-C2-N4-C5 165°; C2-N4-C5-O6 -72°; N4-C5-O6-C7 1°; C5-O6-C7-C8 105°; N11-C12-N13-N14 14°; hydrogen bond N13-H···N23 2.26 Å", "energy_above_the_lowest_kcal_per_mol": 3.91}
{"conformer": "5", "shape": "C1-C2-N4-C5 -176°; C2-N4-C5-O6 42°; N4-C5-O6-C7 43°; C5-O6-C7-C8 37°; N11-C12-N13-N14 -14°", "energy_above_the_lowest_kcal_per_mol": 4.36}

CC(=O)N[C@@]1(Oc2ccnnc2NN)NC[C@H](Br)CC[C@@H]1/C=N/O:

{"conformer": "1", "shape": "C1-C2-N4-C5 -171°; C2-N4-C5-O6 -173°; N4-C5-O6-C7 47°; C5-O6-C7-C8 55°; N11-C12-N13-N14 -22°; hydrogen bond N13-H···N23 1.99 Å; hydrogen bond N15-H···O3 1.98 Å", "energy_above_the_lowest_kcal_per_mol": 0.00}
{"conformer": "2", "shape": "C1-C2-N4-C5 -174°; C2-N4-C5-O6 -154°; N4-C5-O6-C7 64°; C5-O6-C7-C8 -4°; N11-C12-N13-N14 -15°; hydrogen bond N15-H···O3 1.90 Å", "energy_above_the_lowest_kcal_per_mol": 1.02}
{"conformer": "3", "shape": "C1-C2-N4-C5 178°; C2-N4-C5-O6 -177°; N4-C5-O6-C7 90°; C5-O6-C7-C8 120°; N11-C12-N13-N14 -79°; hydrogen bond N15-H···O3 2.12 Å", "energy_above_the_lowest_kcal_per_mol": 5.94}